Enthalpies of homolysis (computed, isolated molecules, 298.15 K, ±3 kJ/mol)

COC(=O)C1(C(C)=O)CCCOCC1

bond: radicals formed, enthalpy of homolysis (kJ/mol)
C-O: C[O] + CC(=O)C1([C]=O)CCCOCC1, 421.6
C-H: [CH2]OC(=O)C1(C(C)=O)CCCOCC1 + [H], 416.9
C-H: COC(=O)C1(C(C)=O)[CH]CCOCC1 + [H], 412.6
C-H: [CH2]C(=O)C1(C(=O)OC)CCCOCC1 + [H], 409.4
C-H: COC(=O)C1(C(C)=O)[CH]COCCC1 + [H], 405.9
C-H: COC(=O)C1(C(C)=O)C[CH]OCCC1 + [H], 403.9
C-H: COC(=O)C1(C(C)=O)C[CH]COCC1 + [H], 403.1
C-H: COC(=O)C1(C(C)=O)CC[CH]OCC1 + [H], 394.0
C-O: [CH3] + CC(=O)C1(C([O])=O)CCCOCC1, 369.3
C-C: COC(=O)C1([C]=O)CCCOCC1 + [CH3], 354.6
C-C: CO[C]=O + CC(=O)[C]1CCCOCC1, 335.6
C-C: COC(=O)[C]1CCCOCC1 + C[C]=O, 301.7

COC(=O)C1(C(C)=O)CNCc2snnc21

C-O: C[O] + CC(=O)C1([C]=O)CNCc2snnc21, 420.6
C-H: [CH2]OC(=O)C1(C(C)=O)CNCc2snnc21 + [H], 419.9
N-H: COC(=O)C1(C(C)=O)C[N]Cc2snnc21 + [H], 413.7
C-H: [CH2]C(=O)C1(C(=O)OC)CNCc2snnc21 + [H], 404.9
C-H: COC(=O)C1(C(C)=O)[CH]NCc2snnc21 + [H], 404.5
C-O: [CH3] + CC(=O)C1(C([O])=O)CNCc2snnc21, 373.8
C-C: COC(=O)C1([C]=O)CNCc2snnc21 + [CH3], 369.0
C-H: COC(=O)C1(C(C)=O)CN[CH]c2snnc21 + [H], 330.0
C-C: CO[C]=O + CC(=O)[C]1CNCc2snnc21, 317.3
C-C: COC(=O)[C]1CNCc2snnc21 + C[C]=O, 293.1